## Calculated tautomeric equilibria (gas phase, 298.15 K, from a machine-learned potential, ±0.3 kcal/mol)

tautomer A: tautomer B | ΔH (A to B) (kcal/mol) | ΔG (A to B) (kcal/mol) | B at equilibrium (%)
- CC(=O)C(O)CCl: CC(O)=C(O)CCl | 7.9 | 7.7 | <1
- CC(=O)C(O)CCl: CC(O)C(=O)CCl | 3.3 | 3.1 | <1
- CC(=O)C(O)CCl: CC(O)C(O)=CCl | 11.1 | 11.4 | <1
- CC(=O)C(O)CCl: C=C(O)C(O)CCl | 11.5 | 11.8 | <1
- CC(=O)c1nc(O)co1: C=C(O)c1nc(O)co1 | 7.6 | 8.5 | <1
- CC(=O)c1nc(O)co1: CC(=O)C1=NC(=O)CO1 | -2.4 | -2.4 | 98
- CC(=O)c1nc(O)co1: C=C(O)C1=NC(=O)CO1 | 0.9 | 1.9 | 4
- NCC1CC(=O)N1: NCC1CC(O)=N1 | 14.9 | 15.4 | <1
- NCC1CC(=O)N1: NCC1C=C(O)N1 | 31.3 | 31.6 | <1
- CSC(=O)C(N)=O: CSC(=O)C(=N)O | 12.1 | 12.6 | <1
- CC(C)C=O: CC(C)=CO | 7.4 | 7.2 | <1
- Oc1nnon1: O=c1nno[nH]1 | 8.7 | 8.5 | <1
- C#CCC(O)=CC(=C)C: C#CC=C(O)C=C(C)C | -6.5 | -6.9 | >99
- C#CCC(O)=CC(=C)C: C#CCC(=O)CC(=C)C | -6.4 | -6.8 | >99
- C#CCC(O)=CC(=C)C: C#CC=C(O)CC(=C)C | -3.5 | -3.7 | >99
- C#CCC(O)=CC(=C)C: C#CCC(=O)C=C(C)C | -9.1 | -10.3 | >99
- O=C(O)NC1CCC1: OC(O)=NC1CCC1 | 19.9 | 20.2 | <1